## Conformers of C=C[C@H]1CS[C@@H](C(F)F)[C@H](SC)C1 (calculated, isolated molecules, atoms numbered as in the SMILES, hydrogens last, ±0.4 kJ/mol)

conformer: shape | energy above the lowest (kJ/mol)
1: C1-C2-C3-C4 -119°; S5-C6-C7-F8 -69°; C6-C10-S11-C12 153°; C2 on C3 equatorial; C7 on C6 axial; S11 on C10 axial | 0.00
2: C1-C2-C3-C4 -1°; S5-C6-C7-F8 -68°; C6-C10-S11-C12 152°; C2 on C3 equatorial; C7 on C6 axial; S11 on C10 axial | 0.41
3: C1-C2-C3-C4 118°; S5-C6-C7-F8 -67°; C6-C10-S11-C12 72°; C2 on C3 equatorial; C7 on C6 axial; S11 on C10 axial | 0.82
4: C1-C2-C3-C4 118°; S5-C6-C7-F8 59°; C6-C10-S11-C12 70°; C2 on C3 equatorial; C7 on C6 axial; S11 on C10 axial | 4.28
5: C1-C2-C3-C4 125°; S5-C6-C7-F8 -56°; C6-C10-S11-C12 -66°; C2 on C3 axial; C7 on C6 equatorial; S11 on C10 equatorial | 4.64